Tautomeric equilibria, calculated (gas phase, 298.15 K, ±0.018 eV)

{"tautomer_a": "C=CCOC(O)=CCN", "tautomer_b": "C=CCOC(=O)CCN", "delta_h_a_to_b_ev": -0.974, "delta_g_a_to_b_ev": -1.005}
{"tautomer_a": "C=CCOC(O)=CCO", "tautomer_b": "C=CCOC(=O)CCO", "delta_h_a_to_b_ev": -1.159, "delta_g_a_to_b_ev": -1.160}
{"tautomer_a": "C=CCOC(O)=CF", "tautomer_b": "C=CCOC(=O)CF", "delta_h_a_to_b_ev": -1.153, "delta_g_a_to_b_ev": -1.177}
{"tautomer_a": "C=CCOC(O)=COC", "tautomer_b": "C=CCOC(=O)COC", "delta_h_a_to_b_ev": -1.095, "delta_g_a_to_b_ev": -1.076}
{"tautomer_a": "C=CC(OC=N)=C(O)O", "tautomer_b": "C=CC(OC=N)C(=O)O", "delta_h_a_to_b_ev": -0.735, "delta_g_a_to_b_ev": -0.764}
{"tautomer_a": "CC=C(OC=N)C(C)=O", "tautomer_b": "C=CC(OC=N)C(C)=O", "delta_h_a_to_b_ev": 0.157, "delta_g_a_to_b_ev": 0.170}
{"tautomer_a": "C=CC(OC=N)C(=C)O", "tautomer_b": "C=CC(OC=N)C(C)=O", "delta_h_a_to_b_ev": -0.430, "delta_g_a_to_b_ev": -0.480}
{"tautomer_a": "C=CC(OC=N)=C(C)O", "tautomer_b": "C=CC(OC=N)C(C)=O", "delta_h_a_to_b_ev": -0.263, "delta_g_a_to_b_ev": -0.272}
{"tautomer_a": "C=C(O)C(=CC)OC=N", "tautomer_b": "C=CC(OC=N)C(C)=O", "delta_h_a_to_b_ev": -0.310, "delta_g_a_to_b_ev": -0.330}
{"tautomer_a": "C=CCOC(C=C)=CO", "tautomer_b": "C=CCOC(C=C)C=O", "delta_h_a_to_b_ev": 0.006, "delta_g_a_to_b_ev": -0.023}
{"tautomer_a": "C=CCOCCC=O", "tautomer_b": "C=CCOCC=CO", "delta_h_a_to_b_ev": 0.263, "delta_g_a_to_b_ev": 0.305}
{"tautomer_a": "C=CCOCCC=S", "tautomer_b": "C=CCOCC=CS", "delta_h_a_to_b_ev": -0.031, "delta_g_a_to_b_ev": -0.004}
{"tautomer_a": "C=CC(=[N+]([O-])O)S(C)=O", "tautomer_b": "C=CC([N+](=O)[O-])S(C)=O", "delta_h_a_to_b_ev": -0.263, "delta_g_a_to_b_ev": -0.311}
{"tautomer_a": "C=CC(=CO)SC#N", "tautomer_b": "C=CC(C=O)SC#N", "delta_h_a_to_b_ev": 0.039, "delta_g_a_to_b_ev": -0.001}
{"tautomer_a": "C=CC(SC#N)=C(O)O", "tautomer_b": "C=CC(SC#N)C(=O)O", "delta_h_a_to_b_ev": -0.602, "delta_g_a_to_b_ev": -0.623}